Bond strengths of NNC1(NCc2cnc[nH]2)CCCC1CO, computed (gas phase, 298.15 K, from a machine-learned potential, ±0.6 kcal/mol):

| bond | radicals formed | bond dissociation enthalpy (kcal/mol) |
| --- | --- | --- |
| C-H | NNC1(NCc2[c]nc[nH]2)CCCC1CO + hydrogen atom ([H]) | 117.3 |
| C-H | NNC1(NCc2cn[c][nH]2)CCCC1CO + hydrogen atom ([H]) | 116.3 |
| C-C | [CH2]NC1(NN)CCCC1CO + [c]1cnc[nH]1 | 105.7 |
| O-H | NNC1(NCc2cnc[nH]2)CCCC1C[O] + hydrogen atom ([H]) | 103.0 |
| C-H | NNC1(NCc2cnc[nH]2)C[CH]CC1CO + hydrogen atom ([H]) | 96.6 |
| C-H | NNC1(NCc2cnc[nH]2)[CH]CCC1CO + hydrogen atom ([H]) | 96.5 |
| C-H | NNC1(NCc2cnc[nH]2)CC[CH]C1CO + hydrogen atom ([H]) | 96.2 |
| C-H | NNC1(NCc2cnc[nH]2)CCCC1[CH]O + hydrogen atom ([H]) | 95.6 |
| C-O | [CH2]C1CCCC1(NN)NCc1cnc[nH]1 + hydroxyl radical ([OH]) | 95.2 |
| C-H | NNC1(NCc2cnc[nH]2)CCC[C]1CO + hydrogen atom ([H]) | 94.7 |
| N-H | NNC1(NCC2=CN=C[N]2)CCCC1CO + hydrogen atom ([H]) | 94.2 |
| N-H | NNC1([N]Cc2cnc[nH]2)CCCC1CO + hydrogen atom ([H]) | 93.6 |
| C-C | NNC1(NCc2cnc[nH]2)[CH]CCC1 + [CH2]O | 86.1 |
| C-H | NNC1(N[CH]c2cnc[nH]2)CCCC1CO + hydrogen atom ([H]) | 81.4 |
| N-H | [NH]NC1(NCc2cnc[nH]2)CCCC1CO + hydrogen atom ([H]) | 81.3 |
| C-N | NN[C]1CCCC1CO + [NH]Cc1cnc[nH]1 | 80.1 |
| N-H | N[N]C1(NCc2cnc[nH]2)CCCC1CO + hydrogen atom ([H]) | 79.7 |
| C-N | [NH]C1(NN)CCCC1CO + [CH2]c1cnc[nH]1 | 70.3 |
| N-N | amino radical ([NH2]) + [NH]C1(NCc2cnc[nH]2)CCCC1CO | 65.7 |
| C-N | [NH]N + OCC1CCC[C]1NCc1cnc[nH]1 | 63.1 |